## Bond strengths (computed, gas phase, 298.15 K, ±0.016 eV)

### N#CC=O

bond: radicals formed | bond dissociation enthalpy (eV)
C-C: [C]#N + [CH]=O (formyl radical) | 4.468
C-H: N#C[C]=O + [H] (hydrogen atom) | 3.940

### O=CC(F)F

C-C: [CH]=O (formyl radical) + F[CH]F | 3.506
C-F: O=C[CH]F + [F] (fluorine atom) | 4.613
C-H: O=[C]C(F)F + [H] (hydrogen atom) | 3.977
C-H: O=C[C](F)F + [H] (hydrogen atom) | 3.997

### O=CCC(=O)O

C-C: [CH]=O (formyl radical) + [CH2]C(=O)O | 3.359
C-C: [CH2]C=O + O=[C]O | 3.620
C-O: O=[C]CC=O + [OH] (hydroxyl radical) | 4.742
C-H: O=[C]CC(=O)O + [H] (hydrogen atom) | 3.910
C-H: O=C[CH]C(=O)O + [H] (hydrogen atom) | 3.945
O-H: [O]C(=O)CC=O + [H] (hydrogen atom) | 4.814

### O=CCF

C-C: [CH]=O (formyl radical) + [CH2]F | 3.561
C-F: [CH2]C=O + [F] (fluorine atom) | 4.436
C-H: O=[C]CF + [H] (hydrogen atom) | 3.903
C-H: O=C[CH]F + [H] (hydrogen atom) | 3.886

### O=CF

C-F: [CH]=O (formyl radical) + [F] (fluorine atom) | 5.224
C-H: O=[C]F + [H] (hydrogen atom) | 4.387

### O=CO (formic acid)

C-O: [CH]=O (formyl radical) + [OH] (hydroxyl radical) | 4.735
C-H: O=[C]O + [H] (hydrogen atom) | 4.266
O-H: [O]C=O + [H] (hydrogen atom) | 4.857

### O=Cc1ccncc1

C-C: [CH]=O (formyl radical) + [c]1ccncc1 | 4.182
C-H: O=[C]c1ccncc1 + [H] (hydrogen atom) | 3.963
C-H: O=Cc1[c]cncc1 + [H] (hydrogen atom) | 5.007
C-H: O=Cc1c[c]ncc1 + [H] (hydrogen atom) | 4.668